Reaction enthalpies from bond strengths, computed (isolated molecules, 298.15 K, bond dissociation enthalpies in kJ/mol, ±2 kJ/mol)

C=CC(OC=CC(C)C)c1ccc(Cl)cc1 + Br → CC(C)Br + C=COC(C=C)c1ccc(Cl)cc1; broken C-C in C=CC(OC=CC(C)C)c1ccc(Cl)cc1 418, Br-H in Br 365; formed C-Br in CC(C)Br 298, C-H in C=COC(C=C)c1ccc(Cl)cc1 474; ΔH 783 - 772 = 11 kJ/mol

COCC=CC(=O)COC + OO → COCC=CC(=O)CO + COO; broken C-O in COCC=CC(=O)COC 323, O-O in OO 210; formed C-O in COCC=CC(=O)CO 378, O-O in COO 184; ΔH 533 - 562 = -29 kJ/mol

c1ccc(CC2CCC2)cc1 + Cl → Clc1ccc(CC2CCC2)cc1 + [H][H]; broken C-H in c1ccc(CC2CCC2)cc1 472, Cl-H in Cl 431; formed C-Cl in Clc1ccc(CC2CCC2)cc1 407, H-H in [H][H] 435; ΔH 903 - 842 = 61 kJ/mol

NCN1CCC(C(N)=O)CC1=O + ClCl → NCl + NC(=O)C1CCN(CCl)C(=O)C1; broken N-C in NCN1CCC(C(N)=O)CC1=O 346, Cl-Cl in ClCl 242; formed N-Cl in NCl 256, C-Cl in NC(=O)C1CCN(CCl)C(=O)C1 331; ΔH 588 - 587 = 1 kJ/mol